Computed bond strengths of C#CC1CCC(Cl)C1 (gas phase, 298.15 K, from a machine-learned potential, ±0.5 kcal/mol):

bond	radicals formed	bond dissociation enthalpy (kcal/mol)
C-Cl	C#CC1C[CH]CC1 + [Cl]	82.9
C-H	C#C[C]1CCC(Cl)C1 + [H]	85.1
C-H	C#CC1CC[C](Cl)C1 + [H]	95.5
C-H	C#CC1[CH]C(Cl)CC1 + [H]	97.3
C-H	C#CC1C[CH]C(Cl)C1 + [H]	97.7
C-H	C#CC1[CH]CC(Cl)C1 + [H]	97.9
C-C	[C]#C + ClC1C[CH]CC1	121.7
C-H	[C]#CC1CCC(Cl)C1 + [H]	133.2